## Tautomeric equilibria, calculated (isolated molecules, 298.15 K, ±0.7 kcal/mol)

tautomer A	tautomer B	ΔH (A to B) (kcal/mol)	ΔG (A to B) (kcal/mol)
CC(C)(C)C=C(O)CC(O)CF	CC(C)(C)CC(=O)CC(O)CF	-13.7	-13.2
CC(C)(C)CC(O)=CC(O)CF	CC(C)(C)CC(=O)CC(O)CF	-8.8	-9.0
CC(C)(C)C(N=C(O)c1ccccc1)C1CC1	CC(C)(C)C(NC(=O)c1ccccc1)C1CC1	-13.5	-13.8
CC(C)COC(O)=C(O)c1ccccc1	CC(C)COC(=O)C(O)c1ccccc1	-23.5	-23.5
CC(C)COC(O)C(=O)c1ccccc1	CC(C)COC(=O)C(O)c1ccccc1	-13.1	-13.2